Computed electron affinities of radicals (gas phase, 298.15 K, from a machine-learned potential, ±0.6 kcal/mol)

radical: anion | electron affinity (kcal/mol)
[CH2]C(=O)Oc1cccc(S(=O)(=O)NCCN)c1: [CH2-]C(=O)Oc1cccc(S(=O)(=O)NCCN)c1 | 64.1
CC(=O)Oc1cccc(S(=O)(=O)[N]CCN)c1: CC(=O)Oc1cccc(S(=O)(=O)[N-]CCN)c1 | 75.8